Conformers (computed, gas phase, atoms numbered as in the SMILES, hydrogens last, from a machine-learned potential, ±0.1 kcal/mol):

**C#C[C@]12CCCC[C@H]1CC[C@@H]1OC[C@H](O)[C@H]12**

conformer: shape | ΔE (kcal/mol)
1: C13-C14-O15-H35 -169°; C2 on C3 axial; C16 on C3 equatorial; C9 on C8 axial; C2 on C3 equatorial; C4 on C3 axial; C7 on C8 equatorial; O12 on C11 equatorial; C14 on C16 equatorial | 0.00
2: C13-C14-O15-H35 80°; C2 on C3 axial; C16 on C3 equatorial; C9 on C8 axial; C2 on C3 equatorial; C4 on C3 axial; C7 on C8 equatorial; O12 on C11 equatorial; C14 on C16 equatorial | 3.13
3: C13-C14-O15-H35 -168° | 6.64

**C#C[C@]12CCCC[C@H]1CCC2**

1: C2 on C3 axial; C11 on C3 equatorial; C9 on C8 axial | 0.00
2: differs in other angles | 3.48

**C#C[C@]12CCCC[C@H]1CN2**

1: differs in other angles | 0.00
2: differs in other angles | 1.63
3: differs in other angles | 2.06
4: differs in other angles | 3.67

**C#C[C@]12CCCC[C@@H]1CN2**

1: C2 on C3 axial; N10 on C3 equatorial; C9 on C8 equatorial | 0.00
2: differs in other angles | 3.98

**C#C[C@]12CCCC[C@H]1N[C@H](N(C)CF)C[C@](CCO)(N(C)C)C2**

1: N9-C10-N11-C12 170°; C10-N11-C13-F14 60°; C15-C16-C17-C18 -59°; C16-C17-C18-O19 -67°; C17-C18-O19-H47 48°; C2 on C3 axial; C23 on C3 equatorial; N9 on C8 axial; hydrogen bond O19-H···N20 1.94 Å | 0.00
2: N9-C10-N11-C12 61°; C10-N11-C13-F14 -62°; C15-C16-C17-C18 -179°; C16-C17-C18-O19 66°; C17-C18-O19-H47 -46°; C2 on C3 axial; C23 on C3 equatorial; N9 on C8 axial; hydrogen bond O19-H···N20 1.94 Å | 2.08
3: N9-C10-N11-C12 -55°; C10-N11-C13-F14 -70°; C15-C16-C17-C18 51°; C16-C17-C18-O19 -84°; C17-C18-O19-H47 -61°; C2 on C3 axial; C23 on C3 equatorial; N9 on C8 axial | 8.40

**C#C[C@]12CCCC[C@H]1N[C@@H](N(C)CF)C[C@](CCO)(N(C)C)C2**

1: N9-C10-N11-C12 -88°; C10-N11-C13-F14 -80°; C15-C16-C17-C18 40°; C16-C17-C18-O19 58°; C17-C18-O19-H47 59°; C2 on C3 axial; C23 on C3 equatorial; N9 on C8 axial | 0.00
2: N9-C10-N11-C12 62°; C10-N11-C13-F14 73°; C15-C16-C17-C18 -178°; C16-C17-C18-O19 163°; C17-C18-O19-H47 175°; C2 on C3 axial; C23 on C3 equatorial; N9 on C8 axial | 1.56
3: N9-C10-N11-C12 59°; C10-N11-C13-F14 73°; C15-C16-C17-C18 55°; C16-C17-C18-O19 175°; C17-C18-O19-H47 179° | 3.44
4: N9-C10-N11-C12 61°; C10-N11-C13-F14 73°; C15-C16-C17-C18 -31°; C16-C17-C18-O19 -167°; C17-C18-O19-H47 -57°; C2 on C3 axial; C23 on C3 equatorial; N9 on C8 axial | 4.62
5: N9-C10-N11-C12 -158°; C10-N11-C13-F14 78°; C15-C16-C17-C18 -58°; C16-C17-C18-O19 168°; C17-C18-O19-H47 59°; C2 on C3 axial; C23 on C3 equatorial; N9 on C8 axial | 4.99